# Calculated reaction enthalpies from bond strengths (isolated molecules, 298.15 K, bond dissociation enthalpies in kJ/mol, ±2 kJ/mol)

CC=NOC(=O)CO + Cl (hydrogen chloride) → O=C(CO)ON=CCl + C (methane): ΔH 37.8 kJ/mol
  broken: C-C in CC=NOC(=O)CO 416.4, Cl-H in Cl (hydrogen chloride) 431.1
  formed: C-Cl in O=C(CO)ON=CCl 371.7, C-H in C (methane) 438.0

CCC(=O)ON=CF + N (ammonia) → CCN (ethylamine) + O=CON=CF: ΔH 66.7 kJ/mol
  broken: C-C in CCC(=O)ON=CF 388.7, N-H in N (ammonia) 448.6
  formed: C-N in CCN (ethylamine) 356.1, C-H in O=CON=CF 414.5

CCC=NOC(C)=O + F (hydrogen fluoride) → CF (fluoromethane) + CCC=NOC=O: ΔH 82.2 kJ/mol
  broken: C-C in CCC=NOC(C)=O 384.6, F-H in F (hydrogen fluoride) 570.3
  formed: C-F in CF (fluoromethane) 461.5, C-H in CCC=NOC=O 411.2

COC=NOC(C)=O + [H][H] (hydrogen) → C (methane) + CC(=O)ON=CO: ΔH -106.0 kJ/mol
  broken: C-O in COC=NOC(C)=O 280.3, H-H in [H][H] (hydrogen) 435.4
  formed: C-H in C (methane) 438.0, O-H in CC(=O)ON=CO 383.7

COCC(=O)ON=CO + N (ammonia) → COCN + O=CON=CO: ΔH 27.5 kJ/mol
  broken: C-C in COCC(=O)ON=CO 363.1, N-H in N (ammonia) 448.6
  formed: C-N in COCN 367.7, C-H in O=CON=CO 416.5

CSC=NOC(C)=O + S (hydrogen sulfide) → CS (methanethiol) + CC(=O)ON=CS: ΔH 12.5 kJ/mol
  broken: C-S in CSC=NOC(C)=O 308.9, S-H in S (hydrogen sulfide) 380.5
  formed: C-S in CS (methanethiol) 311.1, S-H in CC(=O)ON=CS 365.8